Calculated positions (Å) and forces (kcal/mol/Å, ±0.2), a distorted molecule. Atoms in the order of the SMILES, hydrogens last

**FC/N=C/c1ccc(F)cc1**

Energy above the relaxed shape: 9.8 kcal/mol

{"atoms": ["F", "C", "N", "C", "C", "C", "C", "C", "F", "C", "C", "H", "H", "H", "H", "H", "H", "H"],
 "positions": [[-0.853, -2.922, 2.505], [-0.481, -1.686, 3.018], [-0.198, -0.7, 2.036], [-0.304, -0.997, 0.804], [-0.018, -0.021, -0.255], [-0.14, -0.411, -1.587], [0.129, 0.481, -2.619], [0.542, 1.833, -2.364], [0.786, 2.634, -3.271], [0.651, 2.186, -0.971], [0.38, 1.285, 0.044], [-1.302, -1.337, 3.643], [0.409, -1.843, 3.624], [-0.609, -1.991, 0.478], [-0.447, -1.422, -1.821], [0.041, 0.198, -3.657], [0.961, 3.2, -0.767], [0.472, 1.578, 1.08]],
 "forces": [[-0.2, -0.6, 0.1], [0.2, 0.8, 0.0], [0.0, 0.1, 0.8], [0.2, 0.7, -1.1], [-0.2, -1.0, 1.2], [2.6, 8.6, -0.3], [12.2, 39.6, -12.2], [-38.9, -128.0, 142.5], [22.7, 74.9, -84.5], [2.5, 8.2, -41.1], [-0.4, -0.7, -8.0], [0.0, 0.0, 0.0], [-0.1, -0.2, 0.1], [0.0, -0.3, -0.1], [0.1, 0.3, -0.9], [-1.5, -4.8, -0.8], [0.5, 1.8, 5.2], [0.3, 0.6, -0.8]]}